Isomers (computed, gas phase, 298.15 K):

C10H12O2S (±0.01 eV)

isomer	enthalpy above the lowest of these (eV)
C[S@](=O)/C=C(/c1ccco1)C1CC1	0.008
C[S@](=O)/C=C(\c1ccco1)C1CC1	0.000

C12H16 (±0.02 eV)

isomer	enthalpy above the lowest of these (eV)
C#CC/C=C(/C1CCC1)C1CC1	4.161
CC#C[C@H]1CCC=C1C1CCC1	2.908
C#CC[C@@H]1C=C[C@H](C(C)C)C=C1	2.624
C[C@H](Cc1ccccc1)C1CC1	0.874
C[C@H]1CC[C@@H](c2ccccc2)C1	0.000

C19H24N2O2S (±0.015 eV)

isomer	enthalpy above the lowest of these (eV)
O=S(=O)(c1ccc2ccncc2c1)[C@H]1CC[C@H]2CCCNC[C@H]2C1	0.216
O=S(=O)(c1ccc2ccncc2c1)[C@H]1CC[C@@H]2CCCNC[C@@H]2C1	0.204
O=S(=O)(c1ccc2ccncc2c1)[C@H]1CC[C@H]2CCCNC[C@@H]2C1	0.090
O=S(=O)(c1ccc2ccncc2c1)[C@H]1CC[C@@H]2CCCNC[C@H]2C1	0.000

C7H13NO2 (±0.009 eV)

isomer	enthalpy above the lowest of these (eV)
CCC/N=C\COC(C)=O	0.153
CCC/N=C/COC(C)=O	0.000

C6H8N4O3 (±0.02 eV)

isomer	enthalpy above the lowest of these (eV)
CC(C)(Oc1ccnnn1)[N+](=O)[O-]	4.180
O=C(Nc1ncno1)[C@H]1CCON1	2.217
O=C(O)c1nc[nH]c1CN/C=N/O	0.414
COC(=O)N(C(C)=O)c1c[nH]nn1	0.243
COC(=O)Cn1nncc1C(N)=O	0.000

C9H15NO3 (±0.02 eV)

isomer	enthalpy above the lowest of these (eV)
COC(=O)[C@H]1CCC(=O)[C@@H](CN)C1	0.315
CO[C@H]1CCC(=O)[C@H](NC(C)=O)C1	0.309
CC(=O)O[C@H]1CCC(=O)[C@H](CN)C1	0.076
CC(=O)N[C@H]1C[C@@H](CO)CCC1=O	0.000